Enthalpies of isomers, calculated (isolated molecules, 298.15 K)

**C9H17FSi (±0.2 kcal/mol)**

isomer	ΔH relative to the lowest isomer listed (kcal/mol)
C[Si](C)(C)[C@@H]1CCC=C[C@H]1F	1.1
C[Si](C)(C)[C@@H]1CCC=C[C@@H]1F	0.0

**C7H9NO (±0.4 kcal/mol)**

isomer	ΔH relative to the lowest isomer listed (kcal/mol)
Cc1cc2c(o1)NCC2	22.8
CNc1ccccc1O	0.0

**C15H17NO (±0.7 kcal/mol)**

isomer	ΔH relative to the lowest isomer listed (kcal/mol)
C=C[C@@H](N/C=C\C#CC)c1ccc(OC)cc1	81.8
CN(C)c1cccc(OCc2ccccc2)c1	28.1
COc1cccc(NCCc2ccccc2)c1	19.9
CC(=O)C[C@@H]1CC[C@@H](c2ccc(C#N)cc2)C1	9.7
N[C@@](O)(CCc1ccccc1)c1ccccc1	3.3
Cc1ccc([C@@](N)(O)Cc2ccccc2)cc1	0.0

**C6H11NO (±0.18 kcal/mol)**

isomer	ΔH relative to the lowest isomer listed (kcal/mol)
O/C=N\CC1CCC1	2.9
O/C=N/CC1CCC1	0.0

**C10H13F3N2O6 (±0.3 kcal/mol)**

isomer	ΔH relative to the lowest isomer listed (kcal/mol)
C=C[C@@H](OC)OC(=O)N1C[C@](OC(F)(F)F)(C(N)=O)CO1	0.1
C=C[C@@H](OC)OC(=O)N1C[C@@](OC(F)(F)F)(C(N)=O)CO1	0.0

**C17H30N2O3S (±1 kcal/mol)**

isomer	ΔH relative to the lowest isomer listed (kcal/mol)
CNCCO[C@@]12CC[C@@H](/C=N\[C@@H]3OCCCS3)C[C@H]1CCOC2	51.4
CC(=O)N[C@@H]1C[C@@H]2CCCCC[C@@]23CNC[C@@H](S(C)(=O)=O)[C@H]3C1	0.0

**C12H18ClF2NO2S (±0.3 kcal/mol)**

isomer	ΔH relative to the lowest isomer listed (kcal/mol)
CC(C)(C)C(F)(F)CC(=O)N[C@@]12C[C@H](Cl)[C@@H]1OCS2	1.1
CC(C)(C)C(F)(F)CC(=O)N[C@@]12C[C@@H](Cl)[C@@H]1OCS2	0.0

**C14H21ClN2O2 (±0.3 kcal/mol)**

isomer	ΔH relative to the lowest isomer listed (kcal/mol)
Cc1cc(O[C@H]2CC[C@@H](NN)CC2)c(O)c(Cl)c1C	0.3
Cc1cc(O[C@H]2CC[C@H](NN)CC2)c(O)c(Cl)c1C	0.0